**Calculated geometry (isolated molecules, Å, at the energy minimum)**

20
C5H11NO2Si
C -1.003 -0.686 -1.667
H 1.011 -1.709 2.052
H 0.991 -2.179 0.356
O -2.044 -1.559 -3.502
C 2.074 0.928 0.410
H -0.950 -1.728 -1.394
H -0.652 2.232 1.628
H 2.019 1.962 0.067
C 0.468 -1.594 1.113
C -0.581 1.181 1.912
C -0.531 0.357 -0.996
H 2.629 0.918 1.350
H -0.086 1.131 2.883
N -1.690 -0.521 -2.954
Si 0.372 0.206 0.641
H -1.594 0.796 2.030
H 2.647 0.361 -0.324
H -0.525 -2.025 1.252
O -1.864 0.603 -3.397
H -0.692 1.326 -1.459

Structure: C[Si](C)(C)/C=C/[N+](=O)[O-]

20
C5H11NO2Si
H -2.075 0.450 -1.402
C 1.876 0.298 -1.457
H 1.137 -1.566 -1.293
H -1.982 -2.054 1.135
H -0.649 0.173 2.676
O 2.734 2.402 -1.670
O 1.038 2.141 -0.341
H 2.668 0.071 -2.153
H 0.965 -0.430 2.313
H -1.495 -2.417 -0.517
C -1.139 -2.041 0.443
H 0.549 1.248 1.945
H -0.391 -2.741 0.821
H -2.640 0.761 0.236
C 0.171 0.229 1.957
N 1.877 1.719 -1.127
C 0.992 -0.549 -0.937
Si -0.439 -0.314 0.283
C -1.763 0.793 -0.414
H -1.434 1.826 -0.495

Structure: C[Si](C)(C)/C=C\[N+](=O)[O-]

15
C5H6BrNO2
H -0.308 -3.402 0.502
H 0.811 0.896 1.429
O -0.862 -2.611 0.505
C 0.126 1.110 -1.893
C 0.132 0.941 0.584
C -0.793 -0.260 0.575
H 1.521 2.038 -0.646
C 0.956 1.109 -0.689
C -0.031 -1.559 0.560
N -0.549 1.076 -2.831
Br -0.942 2.541 0.879
H -1.462 -0.233 -0.287
H 1.661 0.280 -0.751
H -1.427 -0.258 1.461
O 1.168 -1.668 0.602

Structure: N#CC[C@@H](Br)CC(=O)O

33
C12H18BrClSi
H 3.660 -0.382 -2.924
H -0.298 -0.748 -0.146
C -2.872 -0.619 2.958
C 0.499 0.810 1.984
C -1.501 -0.398 2.879
Si 1.412 -0.611 -1.901
H 3.508 0.669 -1.520
C 1.027 -2.291 -2.619
H 0.770 1.712 -2.504
H 1.007 0.062 2.588
H -0.828 -1.031 3.442
Br 1.008 2.516 2.834
C 3.258 -0.319 -1.911
H -3.920 1.857 0.893
H 0.880 0.700 -3.940
H 1.386 -2.369 -3.646
H 2.111 1.000 0.604
H -3.273 -1.411 3.574
H 1.497 -3.087 -2.041
C -3.235 1.229 1.442
C 0.556 0.718 -2.899
H 1.235 -1.356 0.441
C -1.866 1.436 1.374
C -0.983 0.623 2.088
H -0.049 -2.476 -2.628
C 0.778 -0.543 -0.133
C -3.728 0.197 2.235
H -0.527 0.579 -2.885
C 1.041 0.794 0.563
H 0.586 1.614 0.003
H -1.483 2.249 0.772
Cl -5.436 -0.064 2.324
H 3.778 -1.060 -1.302

Structure: C[Si](C)(C)CC[C@@H](Br)c1ccc(Cl)cc1